**Computed tautomers (gas phase, 298.15 K, ±2 kJ/mol)**

tautomer A: tautomer B; ΔH (A to B) (kJ/mol); ΔG (A to B) (kJ/mol)
- C=C(O)OC(C)(C)Cc1ccccc1: CC(=O)OC(C)(C)Cc1ccccc1; -114; -116
- N#CC1CCC(SC=CO)C1S(N)(=O)=O: N#CC1CCC(SCC=O)C1S(N)(=O)=O; -26; -27
- CC(=O)c1ncc(C(=N)O)[nH]1: CC(=O)c1nc(C(N)=O)c[nH]1; -62; -64
- CC(=O)C1=NC(C(N)=O)C=N1: CC(=O)c1nc(C(N)=O)c[nH]1; -119; -120
- C=C(O)c1ncc(C(N)=O)[nH]1: CC(=O)c1nc(C(N)=O)c[nH]1; -54; -55
- O=NCC1=NN=CC(B(O)O)C1=S: ON=Cc1nncc(B(O)O)c1S; -169; -164
- ONC=C1N=NC=C(B(O)O)C1=S: ON=Cc1nncc(B(O)O)c1S; -22; -24
- ON=C=C1NNC=C(B(O)O)C1=S: ON=Cc1nncc(B(O)O)c1S; -156; -154
- ON=Cc1n[nH]cc(B(O)O)c1=S: ON=Cc1nncc(B(O)O)c1S; 19; 17
- C=C(O)C=CCN(C)C: CC(=O)C=CCN(C)C; -43; -46
- O=C(Cl)C(O)OCF: O=C(OCF)C(O)Cl; -31; -31
- OC(Cl)=C(O)OCF: O=C(OCF)C(O)Cl; -114; -114